Computed conformers of C/C(C=O)=C\B(O)O (gas phase, atoms numbered as in the SMILES, hydrogens last, machine-learned potential, ±0.1 kcal/mol)

conformer  shape                                                                     energy above the lowest (kcal/mol)
1          C1-C2-C3-O4 0°; C2-C5-B6-O7 -178°; C5-B6-O7-H14 -180°; C5-B6-O8-H15 0°    0.00
2          C1-C2-C3-O4 0°; C2-C5-B6-O7 -180°; C5-B6-O7-H14 0°; C5-B6-O8-H15 -180°    0.21
3          C1-C2-C3-O4 0°; C2-C5-B6-O7 -178°; C5-B6-O7-H14 -180°; C5-B6-O8-H15 180°  2.43